# Computed reaction enthalpies from bond strengths (gas phase, 298.15 K, bond dissociation enthalpies in kcal/mol, ±0.5 kcal/mol)

CC(=O)OCOC(=O)C(C)N + hydrogen fluoride, F → CC(N)F + CC(=O)OCOC=O
Broken: C-C in CC(=O)OCOC(=O)C(C)N 86.9, F-H in hydrogen fluoride, F 136.3
Formed: C-F in CC(N)F 116.0, C-H in CC(=O)OCOC=O 98.9
ΔH = 223.2 - 214.9 = 8.3 kcal/mol